Molecules relaxed and distorted: calculated positions (bohr); atoms in the order of the SMILES, hydrogens last

C=C/C=C(/N)C(=O)C(C)C

0.0227 hartree higher:
C1: at (-3.125, 1.879, -5.368)
C2: at (-1.713, 1.045, -3.431)
C3: at (0.651, 2.225, -2.735)
C4: at (2.433, 1.636, -0.628)
N5: at (4.558, 2.953, -0.583)
C6: at (1.904, -0.181, 1.274)
O7: at (3.777, -0.903, 2.409)
C8: at (-0.684, -1.094, 2.097)
C9: at (-1.035, -3.836, 1.248)
C10: at (-0.891, -0.892, 4.966)
H11: at (-2.559, 3.506, -6.470)
H12: at (-4.862, 0.945, -5.885)
H13: at (-2.350, -0.605, -2.418)
H14: at (1.264, 3.703, -4.024)
H15: at (5.301, 3.601, -2.206)
H16: at (5.804, 1.992, 0.494)
H17: at (-2.123, 0.103, 1.249)
H18: at (-2.888, -4.523, 1.821)
H19: at (0.404, -5.014, 2.131)
H20: at (-0.866, -4.049, -0.794)
H21: at (0.548, -2.051, 5.868)
H22: at (-2.747, -1.544, 5.576)
H23: at (-0.647, 1.051, 5.600)

Relaxed:
C1: at (-3.125, 1.879, -5.368)
C2: at (-1.713, 1.045, -3.431)
C3: at (0.651, 2.225, -2.735)
C4: at (2.272, 1.690, -0.819)
N5: at (4.558, 2.953, -0.583)
C6: at (1.904, -0.181, 1.274)
O7: at (3.777, -0.903, 2.409)
C8: at (-0.684, -1.094, 2.097)
C9: at (-1.035, -3.836, 1.248)
C10: at (-0.891, -0.892, 4.966)
H11: at (-2.559, 3.506, -6.470)
H12: at (-4.862, 0.945, -5.885)
H13: at (-2.350, -0.605, -2.418)
H14: at (1.264, 3.703, -4.024)
H15: at (5.301, 3.601, -2.206)
H16: at (5.804, 1.992, 0.494)
H17: at (-2.123, 0.103, 1.249)
H18: at (-2.888, -4.523, 1.821)
H19: at (0.404, -5.014, 2.131)
H20: at (-0.866, -4.049, -0.794)
H21: at (0.548, -2.051, 5.868)
H22: at (-2.747, -1.544, 5.576)
H23: at (-0.647, 1.051, 5.600)

FC1=CCC[C@H]1c1ccncc1

0.0168 hartree higher:
F1: at (-2.018, -2.670, -3.710)
C2: at (-0.234, -0.936, -3.483)
C3: at (0.433, 0.957, -5.038)
C4: at (2.565, 2.482, -4.086)
C5: at (2.479, 1.918, -1.233)
C6: at (1.181, -0.726, -1.019)
C7: at (-0.426, -0.926, 1.370)
C8: at (0.474, -2.285, 3.437)
C9: at (-0.989, -2.431, 5.651)
N10: at (-3.283, -1.216, 5.878)
C11: at (-4.094, 0.046, 3.855)
C12: at (-2.783, 0.152, 1.647)
H13: at (-0.408, 1.115, -6.944)
H14: at (2.223, 4.494, -4.328)
H15: at (4.306, 1.942, -4.886)
H16: at (1.373, 3.202, -0.241)
H17: at (4.359, 1.840, -0.362)
H18: at (2.575, -2.316, -1.061)
H19: at (2.213, -3.378, 3.429)
H20: at (-0.409, -3.491, 7.271)
H21: at (-5.930, 0.968, 4.034)
H22: at (-3.592, 1.284, 0.008)

Relaxed:
F1: at (-2.006, -2.616, -3.763)
C2: at (-0.274, -0.812, -3.410)
C3: at (0.398, 0.918, -5.099)
C4: at (2.515, 2.498, -4.050)
C5: at (2.502, 1.838, -1.209)
C6: at (1.177, -0.756, -0.976)
C7: at (-0.413, -0.994, 1.368)
C8: at (0.428, -2.346, 3.458)
C9: at (-1.056, -2.419, 5.624)
N10: at (-3.289, -1.269, 5.835)
C11: at (-4.095, 0.013, 3.812)
C12: at (-2.746, 0.205, 1.570)
H13: at (-0.367, 1.074, -6.981)
H14: at (2.244, 4.514, -4.365)
H15: at (4.306, 1.982, -4.940)
H16: at (1.363, 3.227, -0.199)
H17: at (4.377, 1.831, -0.369)
H18: at (2.564, -2.292, -0.984)
H19: at (2.219, -3.333, 3.409)
H20: at (-0.423, -3.458, 7.268)
H21: at (-5.914, 0.927, 3.997)
H22: at (-3.515, 1.267, 0.000)